Vibrations of O=C(Nc1nnco1)[C@]12CCCC[C@@H]1CC[C@@H]2C(F)F, C13H17F2N3O2 (computed, gas phase, harmonic):

Vibrational wavenumbers, cm⁻¹: 22, 33, 64, 74, 98, 113, 124, 143, 160, 183, 209, 250, 279, 297, 326, 336, 380, 400, 414, 442, 455, 483, 517, 563, 575, 598, 614, 651, 666, 721, 747, 772, 814, 828, 841, 859, 868, 910, 921, 952, 962, 964, 977, 988, 996, 1033, 1042, 1063, 1082, 1089, 1096, 1117, 1123, 1131, 1132, 1150, 1177, 1188, 1201, 1232, 1256, 1260, 1262, 1281, 1291, 1298, 1314, 1335, 1353, 1355, 1369, 1375, 1386, 1388, 1399, 1412, 1419, 1455, 1488, 1493, 1494, 1498, 1508, 1514, 1515, 1560, 1656, 1774, 2980, 3019, 3026, 3036, 3045, 3048, 3057, 3073, 3080, 3083, 3088, 3092, 3096, 3117, 3137, 3303, 3609
Zero-point energy: 190.2 kcal/mol
Entropy at 298.15 K (vibrations below 60 cm^-1 counted as 60): 555.9 J/(mol K)
Rotational constants (GHz): 0.450, 0.287, 0.224